Conformers (computed, gas phase, atoms numbered as in the SMILES, hydrogens last, ±0.004 eV)

CC(=O)/C=C/[C@H](O)[SiH3]

| conformer | shape | relative energy (eV) |
| --- | --- | --- |
| 1 | C1-C2-C4-C5 -179°; C4-C5-C6-O7 12°; C5-C6-O7-H15 58° | 0.000 |
| 2 | C1-C2-C4-C5 -3°; C4-C5-C6-O7 10°; C5-C6-O7-H15 56° | 0.002 |
| 3 | C1-C2-C4-C5 -178°; C4-C5-C6-O7 11°; C5-C6-O7-H15 179° | 0.033 |
| 4 | C1-C2-C4-C5 0°; C4-C5-C6-O7 7°; C5-C6-O7-H15 -64° | 0.045 |
| 5 | C1-C2-C4-C5 -1°; C4-C5-C6-O7 -144°; C5-C6-O7-H15 -173° | 0.074 |

18
CC(=O)/C=C/[C@H](O)[SiH3] conformer 1, 0.000 eV
C 1.711 -1.264 2.473
C 0.372 -0.969 1.849
O -0.664 -1.075 2.473
C 0.396 -0.540 0.426
C -0.740 -0.234 -0.211
C -0.836 0.229 -1.620
O 0.369 0.084 -2.361
Si -1.262 2.079 -1.668
H 2.358 -0.390 2.393
H 1.583 -1.540 3.514
H 2.198 -2.075 1.930
H 1.353 -0.463 -0.074
H -1.669 -0.309 0.347
H -1.661 -0.307 -2.108
H 0.621 -0.844 -2.344
H -1.464 2.498 -3.066
H -0.157 2.832 -1.053
H -2.506 2.284 -0.901

18
CC(=O)/C=C/[C@H](O)[SiH3] conformer 2, 0.002 eV
C 2.567 0.629 -1.063
C 1.344 1.514 -1.099
O 1.414 2.664 -1.489
C 0.044 0.971 -0.651
C -0.145 -0.294 -0.255
C -1.448 -0.854 0.202
O -2.557 0.003 -0.023
Si -1.407 -1.175 2.073
H 2.429 -0.244 -1.701
H 3.420 1.202 -1.411
H 2.753 0.275 -0.050
H -0.773 1.681 -0.659
H 0.689 -0.987 -0.240
H -1.598 -1.825 -0.291
H -2.584 0.226 -0.958
H -2.659 -1.829 2.489
H -0.262 -2.066 2.353
H -1.228 0.109 2.771

18
CC(=O)/C=C/[C@H](O)[SiH3] conformer 3, 0.033 eV
C -0.358 3.030 1.313
C -0.809 1.595 1.253
O -1.866 1.234 1.732
C 0.113 0.653 0.569
C -0.222 -0.633 0.424
C 0.596 -1.655 -0.271
O 1.897 -1.127 -0.538
Si -0.253 -2.141 -1.902
H -0.220 3.413 0.301
H 0.608 3.095 1.814
H -1.092 3.631 1.841
H 1.057 1.025 0.194
H -1.180 -0.959 0.816
H 0.661 -2.539 0.376
H 2.416 -1.809 -0.969
H 0.631 -3.104 -2.595
H -1.558 -2.775 -1.633
H -0.422 -0.934 -2.728

18
CC(=O)/C=C/[C@H](O)[SiH3] conformer 4, 0.045 eV
C -1.776 -1.492 -1.666
C -1.274 -0.099 -1.960
O -1.454 0.417 -3.047
C -0.548 0.645 -0.909
C -0.300 0.162 0.314
C 0.475 0.869 1.374
O 0.827 2.208 1.044
Si 2.038 -0.106 1.846
H -0.944 -2.155 -1.431
H -2.301 -1.864 -2.540
H -2.450 -1.487 -0.810
H -0.233 1.640 -1.194
H -0.646 -0.831 0.581
H -0.149 0.943 2.269
H 1.416 2.189 0.285
H 1.706 -1.526 2.083
H 2.642 0.480 3.053
H 2.971 0.005 0.706

C=C(OCC(=O)O)c1cccc2nn(CCl)nc12

| conformer | shape | relative energy (eV) |
| --- | --- | --- |
| 1 | C1-C2-O3-C4 -17°; C2-O3-C4-C5 -153°; O3-C4-C5-O6 -162°; C4-C5-O7-H23 -2°; C1-C2-C8-C9 -31°; hydrogen bond O7-H···N17 1.95 Å | 0.000 |
| 2 | C1-C2-O3-C4 -12°; C2-O3-C4-C5 -74°; O3-C4-C5-O6 160°; C4-C5-O7-H23 5°; C1-C2-C8-C9 -49°; hydrogen bond O7-H···N17 1.98 Å | 0.037 |
| 3 | C1-C2-O3-C4 0°; C2-O3-C4-C5 -180°; O3-C4-C5-O6 0°; C4-C5-O7-H23 180°; C1-C2-C8-C9 177° | 0.095 |
| 4 | C1-C2-O3-C4 2°; C2-O3-C4-C5 70°; O3-C4-C5-O6 -155°; C4-C5-O7-H23 179°; C1-C2-C8-C9 -176° | 0.105 |
| 5 | C1-C2-O3-C4 1°; C2-O3-C4-C5 179°; O3-C4-C5-O6 -180°; C4-C5-O7-H23 -180°; C1-C2-C8-C9 -178° | 0.122 |

CC(=O)NCNC(=O)CON=O

| conformer | shape | relative energy (eV) |
| --- | --- | --- |
| 1 | C1-C2-N4-C5 174°; C2-N4-C5-N6 -72°; N4-C5-N6-C7 -70°; C5-N6-C7-O8 -6°; N6-C7-C9-O10 -5° | 0.000 |
| 2 | C1-C2-N4-C5 174°; C2-N4-C5-N6 -71°; N4-C5-N6-C7 -71°; C5-N6-C7-O8 -6°; N6-C7-C9-O10 -4° | 0.000 |
| 3 | C1-C2-N4-C5 173°; C2-N4-C5-N6 -71°; N4-C5-N6-C7 -71°; C5-N6-C7-O8 -7°; N6-C7-C9-O10 -6° | 0.002 |
| 4 | C1-C2-N4-C5 -175°; C2-N4-C5-N6 66°; N4-C5-N6-C7 72°; C5-N6-C7-O8 8°; N6-C7-C9-O10 153° | 0.095 |
| 5 | C1-C2-N4-C5 174°; C2-N4-C5-N6 -66°; N4-C5-N6-C7 -73°; C5-N6-C7-O8 -9°; N6-C7-C9-O10 -118° | 0.168 |

N=C(CCN)OCOc1ccccc1

| conformer | shape | relative energy (eV) |
| --- | --- | --- |
| 1 | N1-C2-C3-C4 111°; C2-C3-C4-N5 -60°; C3-C4-N5-H20 -176°; N1-C2-O6-C7 -14°; C2-O6-C7-O8 -75° | 0.000 |
| 2 | N1-C2-C3-C4 -102°; C2-C3-C4-N5 63°; C3-C4-N5-H20 178°; N1-C2-O6-C7 3°; C2-O6-C7-O8 174° | 0.045 |
| 3 | N1-C2-C3-C4 -113°; C2-C3-C4-N5 180°; C3-C4-N5-H20 69°; N1-C2-O6-C7 3°; C2-O6-C7-O8 166° | 0.089 |
| 4 | N1-C2-C3-C4 -114°; C2-C3-C4-N5 180°; C3-C4-N5-H20 173°; N1-C2-O6-C7 -5°; C2-O6-C7-O8 -80° | 0.108 |
| 5 | N1-C2-C3-C4 -24°; C2-C3-C4-N5 65°; C3-C4-N5-H20 -177°; N1-C2-O6-C7 -2°; C2-O6-C7-O8 -179°; hydrogen bond N1-H···N5 2.19 Å | 0.140 |